Geometry (computed, isolated molecules, Å, at the energy minimum):

30
C7H16ClN3O2Si
H 4.839 0.574 1.027
H -1.081 -2.730 -0.619
H 0.034 -0.961 -2.958
C -0.310 0.499 0.004
C -3.098 0.700 -1.074
C -1.947 -2.072 -0.568
C 0.552 0.747 2.145
N 1.654 0.635 1.164
H 1.686 0.774 -0.924
O 3.187 1.229 2.705
H 0.457 1.798 2.425
H 3.727 -0.151 -0.030
H -2.316 -2.066 0.459
O 0.743 -0.053 3.257
H 1.547 0.275 3.681
H -3.454 0.779 -0.046
N 3.913 0.583 0.635
C 1.195 0.248 -0.111
C 2.946 0.828 1.576
H -0.682 -0.711 1.616
H -1.594 -0.718 -3.593
H -0.422 1.575 -0.188
H -0.594 0.674 -3.197
H -2.735 -2.499 -1.191
H -2.915 1.710 -1.444
C -0.857 -0.338 -2.884
H -3.896 0.264 -1.676
Cl 1.582 -1.528 -0.462
Si -1.557 -0.347 -1.155
N -0.607 0.284 1.424

Structure: C[Si](C)(C)[C@H]1N[C@@H](O)N(C(N)=O)[C@H]1Cl

30
C7H16ClN3O2Si
C -0.263 0.615 1.092
H 1.813 -1.930 1.491
C -0.713 1.381 -0.139
O 2.314 0.100 -0.485
N -0.526 2.209 -2.823
C 0.825 -2.111 1.917
H 0.666 -3.189 1.946
N 1.118 1.126 1.255
H -2.964 -1.102 1.013
Si -0.491 -1.280 0.890
H -2.279 -1.387 2.611
H 2.612 0.285 -1.386
H -1.125 -1.332 -1.520
H -0.575 -2.902 -0.954
H -1.469 0.888 -0.741
H 2.379 2.109 -0.106
H -0.373 2.530 -3.763
H 0.603 -1.628 -1.298
H 0.821 -1.750 2.947
Cl -1.517 2.984 0.288
C -2.196 -1.655 1.557
C 1.674 1.279 -0.054
H -1.201 2.732 -2.288
H -0.855 0.927 1.954
H 1.702 0.512 1.807
C 0.631 1.845 -2.186
O 1.708 1.717 -2.748
C -0.386 -1.829 -0.889
H -2.427 -2.717 1.461
N 0.495 1.575 -0.848

Structure: C[Si](C)(C)[C@H]1N[C@@H](O)N(C(N)=O)[C@@H]1Cl

31
C9H19NOSi
H -2.355 1.863 0.518
C -0.790 -2.356 -2.365
H 2.460 -0.884 -0.975
C 1.796 -0.143 -1.437
C 0.663 -0.813 -2.171
H -1.625 0.940 3.848
H -0.949 2.814 0.022
H -0.570 -0.452 3.607
O 1.163 0.650 -0.422
C -1.227 0.255 3.098
C 0.313 -0.082 0.492
H -1.772 3.167 1.544
H -1.432 -0.151 -0.552
H 1.718 2.576 1.666
H 0.936 -0.842 0.985
C -1.454 2.364 0.878
C 1.157 2.087 2.463
N -0.788 -0.815 -0.133
H 0.526 -1.873 -4.172
Si -0.312 1.181 1.763
C -0.170 -1.604 -1.178
C 0.558 -2.043 -3.100
H -2.057 -0.309 2.673
H 1.306 -2.800 -2.869
H 1.833 1.402 2.977
H -1.085 -3.393 -2.228
H 0.844 2.847 3.181
H 2.392 0.549 -2.029
H -1.605 -1.793 -2.820
H 0.026 -0.029 -2.590
H 0.500 -2.311 -0.673

Structure: C[Si](C)(C)[C@H]1N[C@H]2CC[C@@H]2CO1

51
C13H28N4O3S2Si
H 2.231 -1.430 2.801
H 0.875 2.271 1.355
O -1.001 3.778 -3.171
C 0.352 2.046 2.286
S -1.731 2.908 -2.304
H 1.307 -3.063 1.317
H -0.362 -1.220 -4.128
C 1.127 -1.924 -0.534
H -0.633 1.637 2.049
H 3.624 0.890 4.313
O -0.854 -1.001 -1.523
C -2.014 1.407 -3.199
H -0.239 -4.262 -1.071
N -0.698 -2.961 0.580
H 1.939 -2.595 -0.821
H 0.170 2.928 -1.161
H 0.105 0.968 -3.114
C 0.416 0.330 4.829
C -0.047 -2.163 -1.492
H -2.298 -1.873 -2.712
H 1.001 -0.366 5.432
N 0.432 -1.282 1.811
H -2.678 0.496 -1.304
H 0.199 2.982 2.825
C -1.754 -0.931 -2.626
H 0.176 1.192 5.454
H -0.221 -0.610 1.426
S 2.826 -0.231 0.817
C -2.653 0.277 -2.368
C 1.671 -0.681 2.235
H 0.303 -2.414 -2.498
H 3.546 1.937 2.893
H -0.941 -3.702 1.218
N -0.723 2.465 -1.084
C 1.649 -0.496 -0.530
C 0.595 -2.367 0.859
C -0.740 0.801 -3.791
H -1.149 2.596 -0.178
O -2.974 3.299 -1.719
H -0.515 -0.165 4.556
Si 1.363 0.846 3.306
H 2.191 -0.273 -1.449
H 2.847 2.466 4.427
H -2.683 1.729 -3.996
N -1.126 -0.606 -3.883
C -0.766 -3.329 -0.825
H -1.801 -3.424 -1.151
H -3.667 0.088 -2.706
H -0.501 1.210 -4.768
H 0.828 0.213 -0.455
C 2.999 1.604 3.775

Structure: C[Si](C)(C)[C@H]1N[C@H]2NC[C@@H](O[C@H]3C[C@@H](S(N)(=O)=O)CN3)[C@H]2CS1

51
C13H28N4O3S2Si
H -4.084 -2.015 -2.840
C -1.587 0.157 2.160
H 0.082 -2.353 -1.949
H -0.777 -1.467 0.170
O 4.669 2.792 0.386
H -3.296 -1.037 1.533
H 0.264 -2.399 3.084
H 0.131 -1.876 -3.644
H -1.469 1.294 -3.529
H 0.588 -0.717 -2.394
H 2.573 3.852 -1.856
H -1.636 -3.019 1.974
H -3.174 0.863 -3.619
C -2.205 -1.109 1.553
N -1.768 -2.149 2.467
C -0.220 -0.334 2.625
H 2.569 -1.667 0.447
H -2.147 0.362 3.079
N -1.791 -1.396 0.179
C 2.044 -0.290 1.852
C 2.383 1.193 1.900
H -2.919 -3.136 -2.133
H -2.866 -2.775 -3.862
O 2.549 4.076 0.644
C -2.187 -0.356 -0.756
S -1.331 1.233 -0.465
H -0.970 2.173 1.670
C -3.046 -2.348 -2.875
H -0.794 -1.623 4.267
H 1.657 1.783 2.453
C -1.674 1.421 1.308
H -3.262 -0.186 -0.630
H 0.216 0.331 3.374
C 2.390 1.515 0.404
H 2.396 0.005 -1.148
S 3.290 2.996 0.068
H -2.025 0.143 -4.747
C -0.102 -1.527 -2.637
C -2.161 0.472 -3.715
Si -1.873 -0.942 -2.533
H 2.247 -0.823 2.785
H 4.012 0.401 -0.540
C 2.969 0.258 -0.257
H 3.373 1.336 2.334
C -0.570 -1.707 3.201
O 0.660 -0.458 1.513
H 4.110 3.184 -1.980
H -2.675 1.840 1.407
N 3.189 3.103 -1.573
N 2.873 -0.770 0.793
H 1.374 1.697 0.052

Structure: C[Si](C)(C)[C@H]1N[C@H]2NC[C@@H](O[C@@H]3C[C@@H](S(N)(=O)=O)CN3)[C@H]2CS1

51
C13H28N4O3S2Si
H -5.455 1.223 -0.815
C -4.755 -0.524 0.261
N -4.596 0.058 1.594
O -2.562 -0.239 -2.068
C 4.380 -2.779 -1.437
C -4.516 0.709 -0.618
H 3.661 -2.918 -2.244
O -2.268 0.027 1.590
H -4.495 1.724 -3.749
H -1.223 1.789 1.796
N -3.818 1.682 -3.001
H -3.970 2.589 0.323
H 2.586 1.244 -0.344
H 1.788 0.777 3.098
H -1.018 -1.172 -0.487
C 4.556 0.205 -2.111
C 2.600 -0.757 0.023
H -0.001 -1.625 0.888
H -2.877 1.857 -3.324
H 6.591 -0.937 0.196
O -4.914 -0.556 -2.833
H -4.012 -1.298 0.042
S -3.903 0.239 -2.210
N 2.475 0.627 0.452
H -0.481 -0.826 3.073
H 5.377 -2.994 -1.828
H -0.412 0.792 3.774
H 4.579 1.224 -1.720
C 1.231 0.956 1.125
C -3.419 0.870 1.538
H 1.217 2.054 1.191
H -4.525 -0.642 2.320
S 1.267 -1.286 -1.104
C 5.581 -0.814 0.591
C -0.208 0.212 2.873
C -3.551 1.594 0.191
H 4.157 -3.517 -0.665
H 2.517 -1.379 0.918
H -0.347 1.141 -0.360
Si 4.304 -1.048 -0.748
C -0.095 0.506 0.490
H -2.580 1.688 -0.288
H 5.444 -1.542 1.392
N 1.187 0.314 2.435
H -5.751 -0.935 0.127
H 3.759 0.142 -2.853
H 5.505 0.032 -2.622
C -0.093 -0.948 0.038
H 5.501 0.182 1.025
H -3.380 1.561 2.385
C -1.035 0.716 1.681

Structure: C[Si](C)(C)[C@H]1N[C@@H]2NC[C@H](O[C@H]3C[C@@H](S(N)(=O)=O)CN3)[C@@H]2CS1